Electron affinities of radicals, computed (isolated molecules, 298.15 K, ±0.6 kcal/mol)

radical	anion	electron affinity (kcal/mol)
COP(=O)(Cc1ccc([NH])cc1)OC	COP(=O)(Cc1ccc([NH-])cc1)OC	43.1